**Computed reaction enthalpies from bond strengths (isolated molecules, 298.15 K, bond dissociation enthalpies in kcal/mol, machine-learned potential, ±0.5 kcal/mol)**

CC(C)C1CC=CCC1 + CCl -> CC(C)C1(C)CC=CCC1 + Cl
Broken: C-H in CC(C)C1CC=CCC1 96.7, C-Cl in CCl 83.6
Formed: C-C in CC(C)C1(C)CC=CCC1 85.6, H-Cl in Cl 103.0
ΔH = 180.3 - 188.6 = -8.3 kcal/mol